Enthalpies of homolysis (computed, gas phase, 298.15 K, ±0.02 eV)

CSC1=CC(c2ccncc2)C1

bond: radicals formed; enthalpy of homolysis (eV)
C-S: methyl radical, [CH3] + [S]C1=CC(c2ccncc2)C1; 2.959
C-S: C[S] + [C]1=CC(c2ccncc2)C1; 3.932
C-C: CSC1=C[CH]C1 + [c]1ccncc1; 4.068
C-H: [CH2]SC1=CC(c2ccncc2)C1 + hydrogen atom, [H]; 4.129
C-H: CSC1=[C]C(c2ccncc2)C1 + hydrogen atom, [H]; 4.911
C-H: CSC1=C[C](c2ccncc2)C1 + hydrogen atom, [H]; 3.469
C-H: CSC1=CC(c2[c]cncc2)C1 + hydrogen atom, [H]; 4.907
C-H: CSC1=CC(c2c[c]ncc2)C1 + hydrogen atom, [H]; 4.643
C-H: CSC1=CC(c2ccncc2)[CH]1 + hydrogen atom, [H]; 4.026

C#CCC(=C)C=C

C-C: [C]#C + [CH2]C(=C)C=C; 4.915
C-C: C#C[CH2] + C=[C]C=C; 3.487
C-C: C#CC[C]=C + vinyl radical, [CH]=C; 4.960
C-H: [C]#CCC(=C)C=C + hydrogen atom, [H]; 5.789
C-H: C#C[CH]C(=C)C=C + hydrogen atom, [H]; 3.539
C-H: [CH]=C(C=C)CC#C + hydrogen atom, [H]; 4.897
C-H: C#CCC(=C)[C]=C + hydrogen atom, [H]; 4.477
C-H: [CH]=CC(=C)CC#C + hydrogen atom, [H]; 4.808

CCOc1ncns1

C-C: methyl radical, [CH3] + [CH2]Oc1ncns1; 3.962
C-O: ethyl radical, [CH2]C + [O]c1ncns1; 2.983
C-O: CC[O] + [c]1ncns1; 4.630
C-H: [CH2]COc1ncns1 + hydrogen atom, [H]; 4.473
C-H: C[CH]Oc1ncns1 + hydrogen atom, [H]; 4.267
C-H: CCOc1n[c]ns1 + hydrogen atom, [H]; 4.877

N#CCOCS

C-C: [C]#N + [CH2]OCS; 4.971
C-O: [CH2]C#N + [O]CS; 3.267
C-O: N#CC[O] + [CH2]S; 3.594
C-S: [CH2]OCC#N + sulfanyl radical, [SH]; 3.213
C-H: N#C[CH]OCS + hydrogen atom, [H]; 3.843
C-H: N#CCO[CH]S + hydrogen atom, [H]; 4.130
S-H: N#CCOC[S] + hydrogen atom, [H]; 3.788

CC(C)CC(O)(O)C(N)=O

C-C: methyl radical, [CH3] + C[CH]CC(O)(O)C(N)=O; 3.777
C-C: isopropyl radical, C[CH]C + [CH2]C(O)(O)C(N)=O; 3.844
C-C: [CH2]C(C)C + NC(=O)[C](O)O; 3.374
C-O: CC(C)C[C](O)C(N)=O + hydroxyl radical, [OH]; 3.765
C-C: CC(C)C[C](O)O + N[C]=O; 3.690
C-N: CC(C)CC(O)(O)[C]=O + amino radical, [NH2]; 4.526
C-H: [CH2]C(C)CC(O)(O)C(N)=O + hydrogen atom, [H]; 4.415
C-H: C[C](C)CC(O)(O)C(N)=O + hydrogen atom, [H]; 4.128
C-H: CC(C)[CH]C(O)(O)C(N)=O + hydrogen atom, [H]; 4.328
O-H: CC(C)CC([O])(O)C(N)=O + hydrogen atom, [H]; 4.524
N-H: CC(C)CC(O)(O)C([NH])=O + hydrogen atom, [H]; 5.020

COC(=O)c1ccc(C(=O)O)[nH]1

C-O: methyl radical, [CH3] + [O]C(=O)c1ccc(C(=O)O)[nH]1; 3.903
C-O: methoxy radical, C[O] + O=[C]c1ccc(C(=O)O)[nH]1; 4.402
C-C: CO[C]=O + O=C(O)c1cc[c][nH]1; 5.049
C-C: COC(=O)c1cc[c][nH]1 + O=[C]O; 5.015
C-O: COC(=O)c1ccc([C]=O)[nH]1 + hydroxyl radical, [OH]; 4.779
C-H: [CH2]OC(=O)c1ccc(C(=O)O)[nH]1 + hydrogen atom, [H]; 4.309
C-H: COC(=O)c1[c]cc(C(=O)O)[nH]1 + hydrogen atom, [H]; 5.223
C-H: COC(=O)c1c[c]c(C(=O)O)[nH]1 + hydrogen atom, [H]; 5.223
O-H: COC(=O)c1ccc(C([O])=O)[nH]1 + hydrogen atom, [H]; 4.836
N-H: COC(=O)C1=CC=C(C(=O)O)[N]1 + hydrogen atom, [H]; 4.606